Conformers (calculated, isolated molecules, atoms numbered as in the SMILES, hydrogens last, machine-learned potential, ±0.4 kJ/mol)

**C[P@@H]CC(=O)O**

conformer: shape | relative energy (kJ/mol)
- 1: C1-P2-C3-C4 53°; P2-C3-C4-O5 -89°; C3-C4-O6-H13 -177° | 0.00
- 2: C1-P2-C3-C4 47°; P2-C3-C4-O5 76°; C3-C4-O6-H13 178° | 2.23
- 3: C1-P2-C3-C4 -78°; P2-C3-C4-O5 19°; C3-C4-O6-H13 -179° | 7.46
- 4: C1-P2-C3-C4 -88°; P2-C3-C4-O5 -106°; C3-C4-O6-H13 -179° | 7.74
- 5: C1-P2-C3-C4 179°; P2-C3-C4-O5 107°; C3-C4-O6-H13 179° | 8.64

**C[P@@H]CCC(C)=O**

- 1: C1-P2-C3-C4 170°; P2-C3-C4-C5 174°; C3-C4-C5-C6 171° | 0.00
- 2: C1-P2-C3-C4 172°; P2-C3-C4-C5 176°; C3-C4-C5-C6 -179° | 0.01
- 3: C1-P2-C3-C4 172°; P2-C3-C4-C5 -76°; C3-C4-C5-C6 166° | 0.83
- 4: C1-P2-C3-C4 -77°; P2-C3-C4-C5 -177°; C3-C4-C5-C6 179° | 0.90
- 5: C1-P2-C3-C4 56°; P2-C3-C4-C5 180°; C3-C4-C5-C6 -176° | 1.52

**C[P@@H]CCCO**

- 1: C1-P2-C3-C4 -73°; P2-C3-C4-C5 -59°; C3-C4-C5-O6 77°; C4-C5-O6-H17 -72° | 0.00
- 2: C1-P2-C3-C4 169°; P2-C3-C4-C5 177°; C3-C4-C5-O6 63°; C4-C5-O6-H17 -178° | 2.76